# Conformers of COC(=O)[C@@H](Cl)Cc1ccc(N)cc1, computed (isolated molecules, atoms numbered as in the SMILES, hydrogens last, ±0.1 kcal/mol)

conformer	shape	ΔE (kcal/mol)
1	C1-O2-C3-O4 1°; O2-C3-C5-Cl6 95°; C3-C5-C7-C8 68°; C5-C7-C8-C9 -95°; C10-C11-N12-H23 -156°	0.00
2	C1-O2-C3-O4 1°; O2-C3-C5-Cl6 98°; C3-C5-C7-C8 67°; C5-C7-C8-C9 -94°; C10-C11-N12-H23 -156°	0.00
3	C1-O2-C3-O4 1°; O2-C3-C5-Cl6 99°; C3-C5-C7-C8 67°; C5-C7-C8-C9 84°; C10-C11-N12-H23 -157°	0.09
4	C1-O2-C3-O4 -1°; O2-C3-C5-Cl6 -74°; C3-C5-C7-C8 59°; C5-C7-C8-C9 79°; C10-C11-N12-H23 26°	0.77